# Bonds broken and formed (calculated, isolated molecules, 298.15 K, bond dissociation enthalpies in kJ/mol, ±2 kJ/mol)

Nc1cc[nH]c(=O)n1 + Br → Nc1nc(=O)[nH]cc1Br + [H][H]; broken C-H in Nc1cc[nH]c(=O)n1 487.4, Br-H in Br 364.7; formed C-Br in Nc1nc(=O)[nH]cc1Br 350.3, H-H in [H][H] 435.4; ΔH 852.1 - 785.7 = 66.4 kJ/mol

C=Cc1nc(F)c[nH]1 + CCl → C=CC + Fc1c[nH]c(Cl)n1; broken C-C in C=Cc1nc(F)c[nH]1 517.2, C-Cl in CCl 349.7; formed C-C in C=CC 423.0, C-Cl in Fc1c[nH]c(Cl)n1 414.9; ΔH 866.9 - 837.9 = 29.0 kJ/mol

OCc1cnccn1 + CCl → C + OCc1nccnc1Cl; broken H-C in OCc1cnccn1 447.6, C-Cl in CCl 349.7; formed H-C in C 438.0, C-Cl in OCc1nccnc1Cl 386.9; ΔH 797.3 - 824.9 = -27.6 kJ/mol

CC(CCCc1ccccc1)OS(C)(=O)=O + ClCl → CS(=O)(=O)OC(Cl)CCCc1ccccc1 + CCl; broken C-C in CC(CCCc1ccccc1)OS(C)(=O)=O 384.4, Cl-Cl in ClCl 242.0; formed C-Cl in CS(=O)(=O)OC(Cl)CCCc1ccccc1 359.3, C-Cl in CCl 349.7; ΔH 626.4 - 709.0 = -82.6 kJ/mol